Calculated deprotonation enthalpies (gas phase, 298.15 K, from a machine-learned potential, ±2 kJ/mol)

N#CC1CCN([N+](=O)[O-])CC1:

ion formed	atom	deprotonation enthalpy (kJ/mol)
N#C[C-]1CCN([N+](=O)[O-])CC1	C	1513.0

N#CC1CCCC(N=[N+]=[N-])C1:

ion formed	atom	deprotonation enthalpy (kJ/mol)
N#C[C-]1CCCC(N=[N+]=[N-])C1	C	1534.2

CC(=O)CCC(=O)C(=O)CF:

ion formed	atom	deprotonation enthalpy (kJ/mol)
CC(=O)C[CH-]C(=O)C(=O)CF	C	1416.4
CC(=O)[CH-]CC(=O)C(=O)CF	C	1444.2
CC(=O)CCC(=O)C(=O)[CH-]F	C	1445.2
[CH2-]C(=O)CCC(=O)C(=O)CF	C	1451.1

OCC=CCBr:

ion formed	atom	deprotonation enthalpy (kJ/mol)
[O-]CC=CCBr	O	1526.4